Calculated positions (pm) and forces (nN, ±0.014), one bond to hydrogen stretched or pressed. Atoms in the order of the SMILES, hydrogens last

molecule	bond	relaxed length (pm)	length (pm)	force on H, away from its neighbour (nN)	energy above the relaxed shape (zJ)
c1ccc(C[C@@H]2COOO2)cc1	C7–H20	109.0	95.9	10.190	58
C[S@@](=O)C1=C[C@H]1c1ccc(Cl)cc1	C5–H17	107.3	98.6	6.581	26

## c1ccc(C[C@@H]2COOO2)cc1

22
positions, forces
C 183.5 -65.6 248.1 0.044 -0.035 -0.020
C 79.9 26.3 258.3 -0.052 0.047 0.020
C -20.6 29.3 162.0 0.035 -0.025 -0.006
C -18.9 -59.4 54.5 0.019 0.014 0.016
C -124.5 -53.8 -52.4 -0.046 -0.042 -0.040
C -72.3 15.0 -177.5 -0.145 0.017 0.087
C -48.4 167.0 -163.6 -8.899 -2.567 3.129
O -146.8 224.9 -247.7 -0.213 0.104 -0.130
O -153.8 127.0 -352.8 0.041 0.009 0.032
O -174.3 6.8 -276.9 -0.009 -0.022 0.020
C 85.6 -151.6 45.4 -0.007 0.006 0.032
C 186.0 -154.9 141.4 0.030 -0.009 0.008
H 261.5 -68.1 322.8 -0.015 -0.006 -0.005
H 76.7 95.5 341.3 0.003 -0.016 -0.016
H -101.6 100.5 171.2 -0.015 0.005 -0.002
H -212.5 0.3 -17.4 0.020 0.008 -0.001
H -156.3 -154.6 -79.3 0.000 -0.007 0.004
H 18.5 -33.7 -213.6 0.034 -0.002 -0.013
H -67.1 204.2 -63.2 -0.145 -0.065 0.060
H 39.8 191.0 -192.7 9.340 2.564 -3.168
H 87.5 -221.9 -36.9 0.003 0.002 -0.010
H 265.9 -227.3 133.1 -0.020 0.020 0.005

## C[S@@](=O)C1=C[C@H]1c1ccc(Cl)cc1

22
positions, forces
C -114.2 -175.5 174.1 0.008 -0.026 -0.030
S -254.4 -65.0 198.4 0.016 0.023 -0.014
O -254.7 -24.0 339.9 -0.006 0.004 0.004
C -186.9 64.1 101.5 0.014 -0.002 -0.104
C -155.4 189.0 87.8 -0.604 -6.024 -2.478
C -133.4 103.5 -34.4 -0.048 -0.046 0.046
C 2.9 60.5 -76.5 0.012 0.027 -0.020
C 23.4 13.7 -206.2 -0.005 0.002 0.035
C 148.8 -29.2 -248.2 0.002 -0.015 -0.035
C 254.9 -24.8 -158.9 0.022 -0.008 0.021
Cl 411.5 -78.6 -209.6 -0.014 0.016 0.002
C 237.4 22.1 -29.3 0.028 -0.021 -0.031
C 111.5 64.4 11.0 -0.041 0.004 0.020
H -99.4 -191.9 67.4 -0.008 0.006 0.046
H -139.4 -268.5 224.3 0.002 0.013 -0.004
H -26.3 -130.1 219.3 0.004 -0.005 0.000
H -146.4 279.3 126.4 0.605 6.041 2.541
H -204.2 111.8 -116.4 0.011 0.005 0.007
H -59.7 10.5 -275.4 -0.002 0.001 -0.010
H 164.4 -65.6 -348.6 0.002 0.005 0.012
H 321.4 25.4 38.4 -0.002 -0.002 0.001
H 97.6 100.8 112.0 0.002 0.003 -0.008